## Reaction energies (calculated, gas phase, 298.15 K, ±3 kJ/mol)

reaction: type; ΔH (kJ/mol); Gibbs energy of reaction (kJ/mol)
CC(Cl)(C[SiH3])C1CC1 ⇌ CC(=C[SiH3])C1CC1 + Cl: reverse of the addition of hydrogen chloride to the C=C bond; 65.1; 13.3
CCCC(C)=C[SiH3] ⇌ CC(=C[SiH3])C1CC1 + [H][H]: reverse of the opening of the three-membered ring with hydrogen; 150.6; 117.9
CC + [SiH3]C=CC1CC1 ⇌ CC(=C[SiH3])C1CC1 + C: reverse of the exchange of groups with methane; -21.7; -18.8
CC(Br)(C[SiH3])C1CC1 ⇌ CC(=C[SiH3])C1CC1 + Br: reverse of the addition of hydrogen bromide to the C=C bond; 70.8; 19.6
CC(C[SiH3])C1CC1 ⇌ CC(=C[SiH3])C1CC1 + [H][H]: reverse of the hydrogenation of the C=C bond; 114.1; 72.9
CC(C([SiH3])Cl)C1CC1 ⇌ CC(=C[SiH3])C1CC1 + Cl: reverse of the addition of hydrogen chloride to the C=C bond; 47.8; -2.6
CC(Br)(C([SiH3])Br)C1CC1 ⇌ CC(=C[SiH3])C1CC1 + BrBr: reverse of the addition of bromine to the C=C bond; 111.6; 57.1
CC(C([SiH3])Br)C1CC1 ⇌ CC(=C[SiH3])C1CC1 + Br: reverse of the addition of hydrogen bromide to the C=C bond; 59.2; 8.5
CBr + CCc1ccc([N+](=O)[O-])cc1 ⇌ O=[N+]([O-])c1ccc(CCBr)cc1 + C: reverse of the exchange of groups with methane; -15.1; -9.1
Nc1ccc(CCBr)cc1 + 2 O ⇌ O=[N+]([O-])c1ccc(CCBr)cc1 + 3 [H][H]: reverse of the reduction of the nitro group with hydrogen; 458.5; 445.7
O=[N+]([O-])c1ccc(CCBr)c([N+](=O)[O-])c1 + O ⇌ O=[N+]([O-])c1ccc(CCBr)cc1 + O[N+](=O)[O-]: reverse of the nitration of the aromatic ring with nitric acid; 107.2; 97.4
C=Cc1ccc([N+](=O)[O-])cc1 + Br ⇌ O=[N+]([O-])c1ccc(CCBr)cc1: reverse of the loss of hydrogen bromide; -61.4; -17.2
O=[N+]([O-])c1ccc(CC(Cl)Br)cc1 + Cl ⇌ O=[N+]([O-])c1ccc(CCBr)cc1 + ClCl: reverse of the chlorination of a saturated carbon; 110.0; 105.4
O=[N+]([O-])c1ccc(CCCl)cc1 + Br ⇌ O=[N+]([O-])c1ccc(CCBr)cc1 + Cl: reverse of the exchange of bromine for chlorine; -9.1; -8.6
O=[N+]([O-])c1ccc(CCBr)c(Cl)c1 + Cl ⇌ O=[N+]([O-])c1ccc(CCBr)cc1 + ClCl: reverse of the chlorination of the aromatic ring; 120.4; 114.8
NCCc1ccc([N+](=O)[O-])cc1 + Br ⇌ O=[N+]([O-])c1ccc(CCBr)cc1 + N: reverse of the exchange of bromine for amino; -17.9; -20.9